Reaction energies (computed, gas phase, 298.15 K, ±0.7 kcal/mol)

reaction: type; ΔH (kcal/mol)
CS(=O)(=O)C1COC(C2CC2)C1 + ClCl ⇌ CS(=O)(=O)C1(Cl)COC(C2CC2)C1 + Cl: chlorination of a saturated carbon; -26.1
CS(=O)(=O)C1COC(C2CC2)C1 + ClCl ⇌ CS(=O)(=O)C1COC(C2(Cl)CC2)C1 + Cl: chlorination of a saturated carbon; -29.3
O=[N+]([O-])NC(=S)NC1CC1 + ClCl ⇌ O=[N+]([O-])NC(=S)NC1CC1Cl + Cl: chlorination of a saturated carbon; -27.0
O=[N+]([O-])NC(=S)NC1CC1 + ClCl ⇌ O=[N+]([O-])NC(=S)NC1(Cl)CC1 + Cl: chlorination of a saturated carbon; -27.3
CN(C)CNC(=O)OCCN + ClCl ⇌ CN(C)C(Cl)NC(=O)OCCN + Cl: chlorination of a saturated carbon; -32.5
CN(C)CNC(=O)OCCN + O ⇌ CN(C)CNC(=O)O + NCCO: hydrolysis of the C(=O)-O bond; 2.6
NC(=O)c1ccnc(C(F)(F)F)n1 + O[N+](=O)[O-] ⇌ NC(=O)c1cc([N+](=O)[O-])nc(C(F)(F)F)n1 + O: nitration of the aromatic ring with nitric acid; -23.2